Calculated conformers (isolated molecules, atoms numbered as in the SMILES, hydrogens last, from a machine-learned potential, ±0.1 kcal/mol)

**OCC[C@@]12CCCC[C@@H]1CCCC2**

conformer	shape	energy above the lowest (kcal/mol)
1	H14-O1-C2-C3 177°; O1-C2-C3-C4 170°; C2-C3-C4-C5 45°	0.00
2	H14-O1-C2-C3 -58°; O1-C2-C3-C4 175°; C2-C3-C4-C5 45°	0.04
3	H14-O1-C2-C3 58°; O1-C2-C3-C4 168°; C2-C3-C4-C5 45°	0.13
4	H14-O1-C2-C3 58°; O1-C2-C3-C4 177°; C2-C3-C4-C5 -57°	0.56
5	H14-O1-C2-C3 -176°; O1-C2-C3-C4 -76°; C2-C3-C4-C5 176°	1.27

**OCC[C@]12CCCCC[C@]1(Br)C[C@H]1CNCOC[C@@H]1[C@@H]2Cl**

conformer	shape	energy above the lowest (kcal/mol)
1	H22-O1-C2-C3 68°; O1-C2-C3-C4 -158°; C2-C3-C4-C5 -52°	0.00
2	H22-O1-C2-C3 68°; O1-C2-C3-C4 179°; C2-C3-C4-C5 -50°	0.44
3	H22-O1-C2-C3 177°; O1-C2-C3-C4 101°; C2-C3-C4-C5 -59°	0.71
4	H22-O1-C2-C3 -64°; O1-C2-C3-C4 -167°; C2-C3-C4-C5 -50°	1.58
5	H22-O1-C2-C3 -67°; O1-C2-C3-C4 166°; C2-C3-C4-C5 -160°	2.88